## Bond lengths and angles (calculated, gas phase, atoms numbered as in the SMILES, hydrogens last)

### N[C@@H]1SCC[C@H]2[C@@H]1OCCCN2C(F)(F)F

bond: length (Å)
N1-C2: 1.443
C2-S3: 1.829
S3-C4: 1.807
C4-C5: 1.520
C5-C6: 1.525
C6-C7: 1.534
C7-O8: 1.416
O8-C9: 1.419
C9-C10: 1.531
C10-C11: 1.530
C11-N12: 1.466
N12-C13: 1.390
C13-F14: 1.340
C13-F15: 1.332
C13-F16: 1.364
C7-C2: 1.524
N12-C6: 1.468
N1-H17: 1.013
N1-H18: 1.011
C2-H19: 1.092
C4-H20: 1.092
C4-H21: 1.088
C5-H22: 1.090
C5-H23: 1.091
C6-H24: 1.092
C7-H25: 1.094
C9-H26: 1.094
C9-H27: 1.089
C10-H28: 1.091
C10-H29: 1.089
C11-H30: 1.086
C11-H31: 1.089

angle: value (degrees)
N1-C2-S3: 110.9
N1-C2-C7: 108.6
S3-C2-C7: 112.1
C2-S3-C4: 98.7
S3-C4-C5: 112.1
C4-C5-C6: 111.3
C5-C6-C7: 112.4
C5-C6-N12: 110.2
C7-C6-N12: 112.8
C6-C7-O8: 110.6
C6-C7-C2: 112.5
O8-C7-C2: 108.1
C7-O8-C9: 114.5
O8-C9-C10: 113.4

### N[C@@H]1SCCCC[C@H]1B(O)O

bond: length (Å)
N1-C2: 1.461
C2-S3: 1.834
S3-C4: 1.808
C4-C5: 1.524
C5-C6: 1.526
C6-C7: 1.534
C7-C8: 1.539
C8-B9: 1.602
B9-O10: 1.356
B9-O11: 1.366
C8-C2: 1.531
N1-H12: 1.014
N1-H13: 1.013
C2-H14: 1.093
C4-H15: 1.091
C4-H16: 1.089
C5-H17: 1.091
C5-H18: 1.094
C6-H19: 1.091
C6-H20: 1.091
C7-H21: 1.095
C7-H22: 1.088
C8-H23: 1.101
O10-H24: 0.975
O11-H25: 0.960

angle: value (degrees)
N1-C2-S3: 107.7
N1-C2-C8: 109.8
S3-C2-C8: 116.4
C2-S3-C4: 100.3
S3-C4-C5: 114.5
C4-C5-C6: 114.2
C5-C6-C7: 115.2
C6-C7-C8: 115.8
C7-C8-B9: 110.7
C7-C8-C2: 115.1
B9-C8-C2: 111.1
C8-B9-O10: 123.4
C8-B9-O11: 118.0
O10-B9-O11: 118.6